Proton affinities, calculated (isolated molecules, 298.15 K, from a machine-learned potential, ±0.02 eV):

CCC=CC=NCl:

| ion formed | atom | proton affinity (eV) |
| --- | --- | --- |
| CCC=CC=[NH+]Cl | N | 9.124 |

C1=CC(c2ccncc2)C=CC1:

| ion formed | atom | proton affinity (eV) |
| --- | --- | --- |
| C1=CC(c2cc[nH+]cc2)C=CC1 | N | 9.931 |